# Reaction energies, computed (isolated molecules, 298.15 K, ±3 kJ/mol)

reaction,ΔH (kJ/mol)
c1nnc2scnc2n1 + ClCl ⇌ Clc1nnc2scnc2n1 + Cl,-115
c1nnc2scnc2n1 + O[N+](=O)[O-] ⇌ O=[N+]([O-])c1nc2ncnnc2s1 + O,-85
c1nncc2c1CCO2 + ClCl ⇌ Clc1nncc2c1CCO2 + Cl,-127
c1nncc2c1CCO2 + ClCl ⇌ Clc1nncc2c1OCC2 + Cl,-118
c1nncc2c1CO2 + O[N+](=O)[O-] ⇌ O=[N+]([O-])c1nncc2c1CO2 + O,-108
c1nncc2c1CO2 + ClCl ⇌ ClC1Oc2cnncc21 + Cl,-115
c1nncc2cocc12 + ClCl ⇌ Clc1nncc2cocc12 + Cl,-128
c1nncc2cocc12 + ClCl ⇌ Clc1occ2cnncc12 + Cl,-108
c1nncc2nocc12 + ClCl ⇌ Clc1nncc2nocc12 + Cl,-125
c1nncc2nocc12 + O[N+](=O)[O-] ⇌ O=[N+]([O-])c1onc2cnncc12 + O,-78
c1nncc2nscc12 + ClCl ⇌ Clc1nncc2csnc12 + Cl,-120
c1nncc2nscc12 + O[N+](=O)[O-] ⇌ O=[N+]([O-])c1snc2cnncc12 + O,-87
c1nnnc2c1CCC2 + ClCl ⇌ Clc1nnnc2c1CCC2 + Cl,-127
c1nnnc2c1CCC2 + O[N+](=O)[O-] ⇌ O=[N+]([O-])c1nnnc2c1CCC2 + O,-105
c1nnnc2c1CCN2 + O[N+](=O)[O-] ⇌ O=[N+]([O-])c1nnnc2c1CCN2 + O,-109
c1nnnc2c1CCN2 + ClCl ⇌ Clc1nnnc2c1CCN2 + Cl,-127